Calculated reaction enthalpies from bond strengths (isolated molecules, 298.15 K, bond dissociation enthalpies in kcal/mol, machine-learned potential, ±0.5 kcal/mol)

C=CNC(=S)NCl + hydrogen chloride (Cl) -> chlorine (ClCl) + C=CNC(N)=S: ΔH 0.7 kcal/mol
  broken: Cl-N in C=CNC(=S)NCl 51.5, Cl-H in hydrogen chloride (Cl) 103.0
  formed: Cl-Cl in chlorine (ClCl) 57.8, N-H in C=CNC(N)=S 96.0

CC#CNC(=S)NCc1ccccc1 + hydrogen fluoride (F) -> fluoromethylbenzene (FCc1ccccc1) + CC#CNC(N)=S: ΔH 9.5 kcal/mol
  broken: C-N in CC#CNC(=S)NCc1ccccc1 71.4, F-H in hydrogen fluoride (F) 136.3
  formed: C-F in fluoromethylbenzene (FCc1ccccc1) 98.9, N-H in CC#CNC(N)=S 99.3

CC#CNC(=S)NS + chloromethane (CCl) -> methane (C) + S=C(NS)NC#CCCl: ΔH -0.3 kcal/mol
  broken: H-C in CC#CNC(=S)NS 89.8, C-Cl in chloromethane (CCl) 83.6
  formed: H-C in methane (C) 104.7, C-Cl in S=C(NS)NC#CCCl 69.0